Electron affinities of radicals, computed (isolated molecules, 298.15 K, ±0.6 kcal/mol)

radical,anion,electron affinity (kcal/mol)
O=C[C]1CCC(Br)C1,O=C[C-]1CCC(Br)C1,43.6
[NH]C(=O)CC(=O)Nc1cccc(CO)c1,[NH-]C(=O)CC(=O)Nc1cccc(CO)c1,88.2
NC(=O)[CH]C(=O)Nc1cccc(CO)c1,NC(=O)[CH-]C(=O)Nc1cccc(CO)c1,68.3
NC(=O)CC(=O)[N]c1cccc(CO)c1,NC(=O)CC(=O)[N-]c1cccc(CO)c1,76.5
NC(=O)CC(=O)Nc1cccc(C[O])c1,NC(=O)CC(=O)Nc1cccc(C[O-])c1,56.6
COC(=O)[CH]OC(=O)C(O)O,COC(=O)[CH-]OC(=O)C(O)O,54.0
COC(=O)COC(=O)[C](O)O,COC(=O)COC(=O)[C-](O)O,26.2
COC(=O)COC(=O)C([O])O,COC(=O)COC(=O)C([O-])O,67.3
[CH2]C(=O)c1ccc2ccc(N)cc2n1,[CH2-]C(=O)c1ccc2ccc(N)cc2n1,46.7
CC(=O)c1ccc2ccc([NH])cc2n1,CC(=O)c1ccc2ccc([NH-])cc2n1,54.2
CC(C)C[N]C(=O)c1cccc(C=O)c1,CC(C)C[N-]C(=O)c1cccc(C=O)c1,74.3
CCN=C[CH]C(=O)OC,CCN=C[CH-]C(=O)OC,52.1